Conformers of C#CC/C=C/c1cccc(C=O)c1 (calculated, gas phase, atoms numbered as in the SMILES, hydrogens last, ±0.4 kJ/mol):

{"conformer": "1", "shape": "C2-C3-C4-C5 0°; C4-C5-C6-C7 -168°; C9-C10-C11-O12 1°", "delta_e_kj_per_mol": 0.00}
{"conformer": "2", "shape": "C2-C3-C4-C5 0°; C4-C5-C6-C7 -14°; C9-C10-C11-O12 0°", "delta_e_kj_per_mol": 0.31}
{"conformer": "3", "shape": "C2-C3-C4-C5 124°; C4-C5-C6-C7 17°; C9-C10-C11-O12 -179°", "delta_e_kj_per_mol": 2.46}
{"conformer": "4", "shape": "C2-C3-C4-C5 124°; C4-C5-C6-C7 176°; C9-C10-C11-O12 -1°", "delta_e_kj_per_mol": 2.81}
{"conformer": "5", "shape": "C2-C3-C4-C5 -124°; C4-C5-C6-C7 13°; C9-C10-C11-O12 0°", "delta_e_kj_per_mol": 3.22}